Dissociation curves (calculated, isolated molecules, molecules kept rigid in the shapes that they have in contact, zero with the same shapes far apart, machine-learned potential, ±0.4 kJ/mol)

C[S@@](=O)CCBr and C1CCOC1 (tetrahydrofuran), S···O

| distance (Å) | energy (kJ/mol) |
| --- | --- |
| 2.70 | -16 |
| 2.90 | -27 |
| 3.10 | -30 |
| 3.30 | -28 |
| 3.50 | -25 |
| 3.80 | -20 |
| 4.10 | -15 |
| 4.60 | -9 |
| 5.10 | -6 |
| 6.10 | -3 |
| 7.10 | -1 |
| 9.10 | 0 |

Br[C@@H]1CCN=N1 and O=c1cccc[nH]1 (2-pyridone), N···H

| distance (Å) | energy (kJ/mol) |
| --- | --- |
| 1.63 | -22 |
| 1.83 | -42 |
| 2.03 | -46 |
| 2.23 | -44 |
| 2.43 | -39 |
| 2.73 | -31 |
| 3.03 | -24 |
| 3.53 | -15 |
| 4.03 | -10 |
| 5.03 | -5 |
| 6.03 | -3 |
| 8.03 | -1 |

c1cnc[nH]1 and CCl (chloromethane), N···Cl

| distance (Å) | energy (kJ/mol) |
| --- | --- |
| 2.97 | -9 |
| 3.17 | -17 |
| 3.37 | -19 |
| 3.57 | -18 |
| 3.77 | -16 |
| 4.07 | -13 |
| 4.37 | -10 |
| 4.87 | -6 |
| 5.37 | -4 |
| 6.37 | -2 |
| 7.37 | -1 |
| 9.37 | 0 |

O=CCF and C (methane), C···C

| distance (Å) | energy (kJ/mol) |
| --- | --- |
| 2.96 | -2 |
| 3.16 | -5 |
| 3.36 | -6 |
| 3.56 | -5 |
| 3.76 | -5 |
| 4.06 | -3 |
| 4.36 | -2 |
| 4.86 | -1 |
| 5.36 | -1 |
| 6.36 | 0 |
| 7.36 | 0 |
| 9.36 | 0 |